Geometry and vibrations, computed (gas phase, Å, at the energy minimum)

**C=C[C@@H](OC/C=C\S(C)(=O)=O)C1CC1, C10H16O3S**

30
C=C[C@@H](OC/C=C\S(C)(=O)=O)C1CC1
H 0.739 0.993 2.388
C -0.423 -4.023 -0.592
O 0.520 5.093 0.414
O -0.110 -0.647 0.897
H 2.788 2.858 -1.038
C 0.884 -3.518 -0.044
H -1.181 1.046 0.340
C -2.266 -1.334 0.069
H 0.301 0.767 -0.559
H -0.429 -1.381 -1.007
C -2.998 -0.971 -0.981
H 1.491 -2.895 -0.685
H -0.724 -3.203 1.443
C 1.051 2.752 1.345
H -2.541 -0.795 -1.946
S 0.853 3.783 -0.058
C 0.587 1.505 1.445
C 2.481 3.857 -0.741
H -0.689 -3.742 -1.600
C -0.782 -1.548 0.021
H 3.157 4.278 -0.002
H 2.412 4.512 -1.607
H -2.731 -1.496 1.036
O 0.009 3.121 -1.011
H 1.438 -4.159 0.624
H 1.548 3.241 2.172
C -0.151 0.689 0.433
C -0.408 -2.938 0.443
H -4.068 -0.841 -0.908
H -0.757 -5.004 -0.292

Harmonic vibrations (cm^-1): 15, 20, 48, 56, 76, 89, 123, 147, 196, 208, 217, 249, 261, 300, 338, 379, 404, 426, 464, 468, 521, 526, 637, 679, 708, 752, 778, 805, 836, 883, 921, 948, 952, 962, 973, 978, 995, 1018, 1029, 1051, 1052, 1063, 1075, 1129, 1140, 1159, 1177, 1200, 1216, 1223, 1234, 1263, 1298, 1316, 1335, 1350, 1364, 1373, 1416, 1443, 1460, 1463, 1466, 1476, 1498, 1521, 1682, 1692, 2972, 3024, 3059, 3062, 3141, 3144, 3149, 3154, 3161, 3165, 3168, 3175, 3195, 3231, 3236, 3244
Zero-point energy: 651 kJ/mol
Entropy at 298.15 K (vibrations below 60 cm^-1 counted as 60): 534.7 J/(mol K)
Rotational constants (GHz): 1.294, 0.242, 0.226

**C=C[C@@H](OC/C=C/S(C)(=O)=O)[S@@](C)=O, C8H14O4S2**

28
C=C[C@@H](OC/C=C/S(C)(=O)=O)[S@@](C)=O
H 2.223 -1.099 0.684
H -2.265 0.107 3.188
C 0.597 0.017 -1.933
O 0.172 0.584 -4.415
C -0.172 -0.676 1.220
H 1.965 -2.370 -0.505
H -1.711 1.458 2.134
C 1.590 -1.408 -0.153
S -1.984 -0.579 0.904
H 0.191 2.957 -1.842
H 2.644 -0.019 -1.525
C 1.665 -0.401 -1.260
H 0.103 -0.240 3.364
O 0.263 -1.639 0.295
S 0.771 1.160 -3.247
H -1.245 2.097 -2.485
H 0.491 -3.084 2.291
O -2.143 0.180 -0.361
C 0.445 -2.282 3.014
H 0.661 -2.511 4.047
H -0.304 3.191 -3.546
C -2.361 0.588 2.218
H -0.415 -0.307 -1.729
O 2.131 1.619 -3.292
C 0.141 -1.041 2.637
C -0.258 2.491 -2.714
H 0.197 0.323 0.959
H -3.394 0.884 2.051

Harmonic vibrations (cm^-1): 32, 35, 48, 66, 89, 110, 123, 173, 181, 200, 212, 242, 264, 300, 307, 316, 319, 342, 374, 393, 411, 503, 518, 577, 610, 649, 699, 749, 812, 829, 853, 919, 944, 956, 970, 975, 979, 992, 993, 1004, 1024, 1060, 1095, 1112, 1163, 1180, 1217, 1247, 1304, 1313, 1319, 1333, 1355, 1370, 1372, 1405, 1443, 1459, 1459, 1463, 1475, 1493, 1680, 1696, 3010, 3024, 3045, 3057, 3086, 3150, 3158, 3162, 3164, 3167, 3173, 3176, 3197, 3256
Zero-point energy: 574 kJ/mol
Entropy at 298.15 K (vibrations below 60 cm^-1 counted as 60): 544.0 J/(mol K)
Rotational constants (GHz): 0.950, 0.302, 0.253

**C=C[C@@H](OC/C=C/[S@@](C)=O)B(O)O, C7H13BO4S**

26
C=C[C@@H](OC/C=C/[S@@](C)=O)B(O)O
H -0.051 -2.094 0.277
H -1.279 1.115 -0.428
H -0.039 -2.079 -1.489
H -2.389 -1.743 -0.710
H -3.573 0.853 1.792
H 0.515 -0.246 1.901
H -3.013 2.369 1.006
H 1.776 -0.839 3.122
O -3.818 1.812 -1.615
S -3.697 0.746 -0.594
H 4.763 1.013 -1.236
C 2.027 -0.750 -0.358
O 0.673 -0.366 -0.593
O 2.402 1.448 -1.619
C -3.758 1.576 0.999
O 4.295 0.281 -0.828
C 2.321 -0.974 1.097
C -1.626 -0.978 -0.608
H 3.301 -1.384 1.308
H 2.243 -1.680 -0.904
C -1.987 0.299 -0.502
C -0.216 -1.460 -0.601
C 1.491 -0.671 2.094
H -4.755 1.999 1.095
B 2.950 0.395 -0.968
H 1.444 1.361 -1.638

Harmonic vibrations (cm^-1): 21, 35, 48, 59, 87, 101, 134, 150, 205, 212, 238, 241, 285, 299, 327, 362, 383, 412, 481, 526, 562, 608, 616, 665, 693, 702, 769, 841, 862, 934, 944, 952, 972, 976, 981, 1019, 1025, 1027, 1047, 1057, 1108, 1127, 1174, 1210, 1226, 1272, 1312, 1314, 1331, 1336, 1398, 1435, 1444, 1454, 1464, 1472, 1504, 1686, 1688, 2968, 2988, 3025, 3042, 3150, 3150, 3156, 3156, 3170, 3179, 3245, 3812, 3856
Zero-point energy: 537 kJ/mol
Entropy at 298.15 K (vibrations below 60 cm^-1 counted as 60): 526.0 J/(mol K)
Rotational constants (GHz): 1.264, 0.281, 0.259

**C=C[C@@H](OC/C=C\[S@@](C)=O)B(O)O, C7H13BO4S**

26
C=C[C@@H](OC/C=C\[S@@](C)=O)B(O)O
O 0.279 -0.241 -0.455
C -1.695 1.655 -1.105
C 2.427 -1.356 -0.496
O -2.604 -0.426 0.300
H -0.356 2.111 -2.625
H 1.215 1.597 -0.355
H 2.171 -2.035 -1.303
H 1.672 -0.150 1.073
H 4.496 -1.421 -0.895
H -3.083 3.023 0.904
O 1.409 -2.893 1.841
C 1.282 -0.878 0.345
H 0.906 -3.551 2.327
H -4.180 1.843 0.107
C 0.716 0.943 -1.082
B 0.572 -2.059 1.157
O -0.757 -2.252 1.219
H -2.539 2.116 -1.604
C -3.415 1.987 0.867
C 3.698 -1.018 -0.289
H 1.442 0.726 -1.870
S -2.016 0.933 0.493
H -1.337 -1.615 0.758
H 3.972 -0.346 0.514
C -0.484 1.629 -1.664
H -3.791 1.677 1.839

Harmonic vibrations (cm^-1): 12, 44, 72, 86, 99, 133, 139, 162, 185, 210, 236, 286, 302, 314, 324, 378, 394, 456, 476, 512, 574, 630, 654, 676, 700, 721, 789, 854, 871, 939, 942, 957, 964, 974, 983, 1019, 1031, 1053, 1056, 1069, 1124, 1139, 1154, 1214, 1240, 1256, 1310, 1322, 1336, 1368, 1390, 1425, 1457, 1457, 1464, 1475, 1514, 1666, 1687, 2958, 2974, 3043, 3046, 3139, 3148, 3150, 3156, 3161, 3177, 3234, 3505, 3854
Zero-point energy: 537 kJ/mol
Entropy at 298.15 K (vibrations below 60 cm^-1 counted as 60): 511.8 J/(mol K)
Rotational constants (GHz): 1.102, 0.460, 0.346

**C=C[C@@H](OC/C=C\[S@](C)=O)B(O)O, C7H13BO4S**

26
C=C[C@@H](OC/C=C\[S@](C)=O)B(O)O
C 2.565 -0.885 -0.835
H -2.300 3.161 -0.736
H 0.920 1.919 -0.614
H -1.113 1.591 1.614
C -1.386 0.606 -0.336
H -2.021 3.766 0.988
O -0.046 0.098 -0.435
C 2.180 0.327 -1.233
H 2.932 0.960 -1.692
H -1.711 0.943 -1.332
H -0.898 -1.937 -0.208
C -1.462 1.770 0.602
O -3.587 -0.383 0.436
B -2.299 -0.631 0.084
H -4.062 -1.194 0.632
C 1.762 -1.676 1.595
O 2.464 -3.409 -0.266
C 0.833 0.953 -1.124
H 3.584 -1.228 -0.979
C -1.946 2.965 0.268
H 1.299 -2.450 2.203
H 1.245 -0.727 1.715
O -1.822 -1.897 0.069
H 0.444 1.160 -2.130
H 2.820 -1.591 1.830
S 1.606 -2.212 -0.117

Harmonic vibrations (cm^-1): 23, 48, 65, 69, 82, 92, 116, 150, 202, 204, 222, 275, 309, 310, 326, 362, 394, 438, 463, 498, 568, 623, 652, 670, 685, 707, 730, 808, 860, 939, 946, 955, 971, 975, 977, 1014, 1024, 1042, 1052, 1061, 1111, 1143, 1154, 1215, 1243, 1266, 1311, 1320, 1324, 1365, 1400, 1434, 1456, 1459, 1461, 1469, 1510, 1684, 1688, 2970, 2976, 3014, 3047, 3140, 3147, 3151, 3154, 3167, 3167, 3236, 3736, 3854
Zero-point energy: 536 kJ/mol
Entropy at 298.15 K (vibrations below 60 cm^-1 counted as 60): 523.2 J/(mol K)
Rotational constants (GHz): 1.057, 0.438, 0.347

**C=C[C@@H](OC/C=C/[S@@](C)=O)C(=O)O, C8H12O4S**

25
C=C[C@@H](OC/C=C/[S@@](C)=O)C(=O)O
H 3.438 -2.764 1.360
H 1.755 1.238 -0.518
C 0.961 0.882 0.152
H -4.367 2.996 1.515
C 1.954 -1.825 0.726
O -1.794 4.185 0.778
C -3.569 2.295 1.286
C 1.355 -1.316 -0.585
O 1.440 -1.740 1.807
S -2.501 3.089 0.075
O 0.404 -0.314 -0.355
H 0.194 2.888 0.666
H 0.599 -3.879 -2.813
C -0.098 1.922 0.268
C 0.660 -2.455 -1.268
H 2.179 -0.951 -1.208
H -0.261 -2.775 -0.797
H 1.407 0.709 1.137
C 1.126 -3.051 -2.361
C -1.367 1.736 -0.075
H -3.980 1.382 0.858
H 2.047 -2.730 -2.829
O 3.143 -2.417 0.508
H -1.749 0.815 -0.497
H -2.976 2.080 2.172

Harmonic vibrations (cm^-1): 18, 40, 43, 62, 80, 115, 130, 169, 176, 228, 230, 244, 281, 307, 376, 390, 415, 443, 498, 575, 585, 667, 692, 696, 756, 764, 795, 902, 951, 955, 966, 975, 978, 989, 1014, 1048, 1099, 1117, 1150, 1182, 1196, 1213, 1273, 1287, 1307, 1310, 1329, 1330, 1397, 1434, 1454, 1465, 1472, 1503, 1692, 1697, 1828, 2983, 3022, 3035, 3044, 3151, 3152, 3161, 3161, 3177, 3199, 3246, 3770
Zero-point energy: 511 kJ/mol
Entropy at 298.15 K (vibrations below 60 cm^-1 counted as 60): 518.9 J/(mol K)
Rotational constants (GHz): 1.476, 0.260, 0.245